Conformers, calculated (isolated molecules, atoms numbered as in the SMILES, hydrogens last, machine-learned potential, ±0.1 kcal/mol):

**C[C@@H](CS(C)(=O)=O)[C@H]1CCCCO1**

| conformer | shape | ΔE (kcal/mol) |
| --- | --- | --- |
| 1 | C1-C2-C3-S4 -66°; C2-C3-S4-C5 -161°; C1-C2-C8-C9 61°; C2 on C8 equatorial | 0.00 |
| 2 | C1-C2-C3-S4 54°; C2-C3-S4-C5 168°; C1-C2-C8-C9 62°; C2 on C8 equatorial | 0.35 |
| 3 | C1-C2-C3-S4 -91°; C2-C3-S4-C5 -73°; C1-C2-C8-C9 165°; C2 on C8 equatorial | 0.70 |
| 4 | C1-C2-C3-S4 -66°; C2-C3-S4-C5 91°; C1-C2-C8-C9 169°; C2 on C8 equatorial | 0.87 |
| 5 | C1-C2-C3-S4 -64°; C2-C3-S4-C5 93°; C1-C2-C8-C9 62°; C2 on C8 equatorial | 1.50 |

**Cc1nc(CCc2ccccn2)nnc1C(F)(F)F**

| conformer | shape | ΔE (kcal/mol) |
| --- | --- | --- |
| 1 | N3-C4-C5-C6 131°; C4-C5-C6-C7 -61°; C5-C6-C7-C8 105°; N14-C15-C16-F17 -117° | 0.00 |
| 2 | N3-C4-C5-C6 -59°; C4-C5-C6-C7 -60°; C5-C6-C7-C8 104°; N14-C15-C16-F17 5° | 0.24 |
| 3 | N3-C4-C5-C6 96°; C4-C5-C6-C7 -58°; C5-C6-C7-C8 -91°; N14-C15-C16-F17 -5° | 0.35 |
| 4 | N3-C4-C5-C6 40°; C4-C5-C6-C7 59°; C5-C6-C7-C8 -118°; N14-C15-C16-F17 116° | 0.45 |
| 5 | N3-C4-C5-C6 64°; C4-C5-C6-C7 -178°; C5-C6-C7-C8 109°; N14-C15-C16-F17 -7° | 0.98 |

**CS[C@@]12CS[C@@H](/C=C\c3ccccc3)C[C@@H]1COCO2**

| conformer | shape | ΔE (kcal/mol) |
| --- | --- | --- |
| 1 | C1-S2-C3-C4 67°; S5-C6-C7-C8 -103°; C7-C8-C9-C10 -141° | 0.00 |
| 2 | C1-S2-C3-C4 68°; S5-C6-C7-C8 -127°; C7-C8-C9-C10 140° | 1.15 |
| 3 | C1-S2-C3-C4 63°; S5-C6-C7-C8 -55°; C7-C8-C9-C10 144°; S2 on C3 equatorial; O20 on C3 axial; C7 on C6 axial; C17 on C16 equatorial; S2 on C3 axial; C4 on C3 equatorial; C15 on C16 axial | 1.43 |
| 4 | C1-S2-C3-C4 56°; S5-C6-C7-C8 -120°; C7-C8-C9-C10 135° | 4.62 |

**CS[C@@]12CS[C@H](/C=C/c3ccccc3)C[C@H]1COCO2**

| conformer | shape | ΔE (kcal/mol) |
| --- | --- | --- |
| 1 | C1-S2-C3-C4 66°; S5-C6-C7-C8 117°; C7-C8-C9-C10 170° | 0.00 |
| 2 | C1-S2-C3-C4 136°; S5-C6-C7-C8 10°; C7-C8-C9-C10 -163° | 1.96 |
| 3 | C1-S2-C3-C4 60°; S5-C6-C7-C8 9°; C7-C8-C9-C10 12° | 2.55 |
| 4 | C1-S2-C3-C4 139°; S5-C6-C7-C8 118°; C7-C8-C9-C10 167° | 2.80 |

**N#CC1(CCO)CCC1**

| conformer | shape | ΔE (kcal/mol) |
| --- | --- | --- |
| 1 | C2-C3-C4-C5 -55°; C3-C4-C5-O6 -62°; C4-C5-O6-H14 174° | 0.00 |
| 2 | C2-C3-C4-C5 -55°; C3-C4-C5-O6 83°; C4-C5-O6-H14 -66° | 0.59 |
| 3 | C2-C3-C4-C5 -60°; C3-C4-C5-O6 -175°; C4-C5-O6-H14 -175° | 0.85 |
| 4 | C2-C3-C4-C5 -57°; C3-C4-C5-O6 -175°; C4-C5-O6-H14 -175° | 0.90 |
| 5 | C2-C3-C4-C5 63°; C3-C4-C5-O6 174°; C4-C5-O6-H14 70° | 1.09 |

**C[C@@H](CC(F)(F)F)[C@@H]1C[C@@H](F)[C@H](N)C[C@H]1N(C)N**

| conformer | shape | ΔE (kcal/mol) |
| --- | --- | --- |
| 1 | C1-C2-C3-C4 -169°; C2-C3-C4-F5 163°; C1-C2-C8-C9 -81°; C10-C12-N13-H30 167°; C14-C15-N16-C17 -70°; C2 on C8 equatorial; F11 on C10 axial; N13 on C12 axial; N16 on C15 equatorial | 0.00 |
| 2 | C1-C2-C3-C4 70°; C2-C3-C4-F5 75°; C1-C2-C8-C9 -50°; C10-C12-N13-H30 -54°; C14-C15-N16-C17 -67°; C2 on C8 equatorial; F11 on C10 axial; N13 on C12 axial; N16 on C15 equatorial | 0.50 |
| 3 | C1-C2-C3-C4 -61°; C2-C3-C4-F5 -49°; C1-C2-C8-C9 -56°; C10-C12-N13-H30 56°; C14-C15-N16-C17 -62° | 2.32 |
| 4 | C1-C2-C3-C4 -71°; C2-C3-C4-F5 -173°; C1-C2-C8-C9 73°; C10-C12-N13-H30 -59°; C14-C15-N16-C17 -69° | 2.59 |